Electron affinities of radicals, computed (isolated molecules, 298.15 K, ±0.5 kcal/mol)

radical: anion | electron affinity (kcal/mol)
- C=C[CH]C(=O)OCF: C=C[CH-]C(=O)OCF | 47.7
- CC1OC1C[NH]: CC1OC1C[NH-] | 22.6
- [CH2]C(=O)NCC(=O)CN: [CH2-]C(=O)NCC(=O)CN | 46.2
- CC(=O)[N]CC(=O)CN: CC(=O)[N-]CC(=O)CN | 72.7
- CC(=O)N[CH]C(=O)CN: CC(=O)N[CH-]C(=O)CN | 46.2
- CC(=O)NCC(=O)[CH]N: CC(=O)NCC(=O)[CH-]N | 36.7
- N#CC1=CC[CH]S1(=O)=O: N#CC1=CC[CH-]S1(=O)=O | 57.0
- C[N]S(=O)(=O)CSC: C[N-]S(=O)(=O)CSC | 69.5
- CNS(=O)(=O)[CH]SC: CNS(=O)(=O)[CH-]SC | 52.7
- [C]#CN1CCOC(S)C1: [C-]#CN1CCOC(S)C1 | 54.5
- C#CN1CCOC([S])C1: C#CN1CCOC([S-])C1 | 58.5
- [O]C1CCCCC1O: [O-]C1CCCCC1O | 56.2